## Computed proton affinities (gas phase, 298.15 K, ±0.6 kcal/mol)

### CS(=O)(=O)c1cocc1CN

| ion formed | atom | proton affinity (kcal/mol) |
| --- | --- | --- |
| CS(=O)(=O)c1cocc1C[NH3+] | N | 226.0 |

### CC(=O)OCC=CCN

| ion formed | atom | proton affinity (kcal/mol) |
| --- | --- | --- |
| CC(=O)OCC=CC[NH3+] | N | 231.8 |

### CC(=O)OCOC=COC(F)(F)F

| ion formed | atom | proton affinity (kcal/mol) |
| --- | --- | --- |
| CC(=[OH+])OCOC=COC(F)(F)F | O | 196.2 |
| CC(=O)[OH+]COC=COC(F)(F)F | O | 182.5 |
| CC(=O)OCOC=C[OH+]C(F)(F)F | O | 172.2 |

### CC(=O)OCC=Cc1cccc(C#N)c1

| ion formed | atom | proton affinity (kcal/mol) |
| --- | --- | --- |
| CC(=[OH+])OCC=Cc1cccc(C#N)c1 | O | 201.8 |
| CC(=O)OCC=Cc1cccc(C#[NH+])c1 | N | 196.3 |
| CC(=O)[OH+]CC=Cc1cccc(C#N)c1 | O | 180.3 |

### CC(=O)OC1CC(Cc2ccccc2)C(=O)O1

| ion formed | atom | proton affinity (kcal/mol) |
| --- | --- | --- |
| CC(=O)OC1CC(Cc2ccccc2)C(=[OH+])O1 | O | 208.8 |
| CC(=O)[OH+]C1CC(Cc2ccccc2)C(=O)O1 | O | 189.3 |

### COC(=O)C(C)CCCc1ccccc1

| ion formed | atom | proton affinity (kcal/mol) |
| --- | --- | --- |
| COC(=[OH+])C(C)CCCc1ccccc1 | O | 205.3 |
| C[OH+]C(=O)C(C)CCCc1ccccc1 | O | 196.4 |

### O=C(O)C1OC2NCNC2S1

| ion formed | atom | proton affinity (kcal/mol) |
| --- | --- | --- |
| O=C(O)C1OC2[NH2+]CNC2S1 | N | 225.9 |
| O=C(O)C1OC2NC[NH2+]C2S1 | N | 223.4 |

### CSc1cnc(OC(C)=O)nc1

| ion formed | atom | proton affinity (kcal/mol) |
| --- | --- | --- |
| CSc1cnc(OC(C)=O)[nH+]c1 | N | 220.6 |
| C[SH+]c1cnc(OC(C)=O)nc1 | S | 190.6 |